Computed electron affinities of radicals (isolated molecules, 298.15 K, ±0.5 kcal/mol):

| radical | anion | electron affinity (kcal/mol) |
| --- | --- | --- |
| [NH]CCSCC1CC1 | [NH-]CCSCC1CC1 | 23.8 |
| O=C(OCS)[C](O)O | O=C(OCS)[C-](O)O | 29.6 |
| COC([NH])(C#N)CCF | COC([NH-])(C#N)CCF | 54.8 |
| O=C[C](O)C(=O)OCO | O=C[C-](O)C(=O)OCO | 59.5 |
| O=C(OC[S])C(O)O | O=C(OC[S-])C(O)O | 66.5 |
| [O]C(O)C(=O)OCS | O=C(OCS)C([O-])O | 68.9 |
| [O]C(C=O)C(=O)OCO | O=CC([O-])C(=O)OCO | 69.6 |
| [C]#CCN=CCN(C)C | [C-]#CCN=CCN(C)C | 71.2 |